Reaction enthalpies from bond strengths, computed (gas phase, 298.15 K, bond dissociation enthalpies in kJ/mol, from a machine-learned potential, ±3 kJ/mol):

CC(=O)CC(C(=O)NCC#N)C(C)C + chlorine, ClCl -> hydrogen chloride, Cl + CC(=O)CC(C(=O)NCC#N)C(C)CCl: ΔH -116 kJ/mol
  broken: H-C in CC(=O)CC(C(=O)NCC#N)C(C)C 424, Cl-Cl in chlorine, ClCl 242
  formed: H-Cl in hydrogen chloride, Cl 431, C-Cl in CC(=O)CC(C(=O)NCC#N)C(C)CCl 351